## Computed enthalpies of isomers of C5H9F (isolated molecules, 298.15 K, ±0.3 kcal/mol)

isomer: relative enthalpy (kcal/mol)
- C=C(C)CCF: 0.0
- C=C[C@H](C)CF: 1.4
- C[C@H]1CC[C@@H]1F: 1.4
- CCC/C=C\F: 1.3